Calculated conformers (isolated molecules, atoms numbered as in the SMILES, hydrogens last, machine-learned potential, ±0.004 eV)

**C#C[C@@]1(C(C)=O)CCC[C@@](CO)(/C(=N/O)SC)CC1**

conformer	shape	ΔE (eV)
1	C2-C3-C4-C5 27°; C9-C10-C11-O12 174°; C10-C11-O12-H32 -73°; C9-C10-C13-N14 112°; C13-N14-O15-H33 -177°	0.000
2	C2-C3-C4-C5 34°; C9-C10-C11-O12 34°; C10-C11-O12-H32 64°; C9-C10-C13-N14 93°; C13-N14-O15-H33 -176°	0.051
3	C2-C3-C4-C5 -48°; C9-C10-C11-O12 173°; C10-C11-O12-H32 65°; C9-C10-C13-N14 131°; C13-N14-O15-H33 178°	0.051
4	C2-C3-C4-C5 65°; C9-C10-C11-O12 62°; C10-C11-O12-H32 -58°; C9-C10-C13-N14 5°; C13-N14-O15-H33 -9°	0.068
5	C2-C3-C4-C5 36°; C9-C10-C11-O12 -64°; C10-C11-O12-H32 -73°; C9-C10-C13-N14 134°; C13-N14-O15-H33 177°	0.075

**C#C[C@@]1(C(C)=O)CCC[C@@](CO)(/C(=N\O)SC)CC1**

conformer	shape	ΔE (eV)
1	C2-C3-C4-C5 -30°; C9-C10-C11-O12 53°; C10-C11-O12-H32 57°; C9-C10-C13-N14 166°; C13-N14-O15-H33 180°	0.000
2	C2-C3-C4-C5 51°; C9-C10-C11-O12 -173°; C10-C11-O12-H32 -30°; C9-C10-C13-N14 164°; C13-N14-O15-H33 -179°; hydrogen bond O12-H···O15 1.97 Å	0.035
3	C2-C3-C4-C5 -25°; C9-C10-C11-O12 173°; C10-C11-O12-H32 -159°; C9-C10-C13-N14 -62°; C13-N14-O15-H33 180°	0.058
4	C2-C3-C4-C5 -160°; C9-C10-C11-O12 -64°; C10-C11-O12-H32 -174°; C9-C10-C13-N14 174°; C13-N14-O15-H33 -179°	0.157
5	C2-C3-C4-C5 28°; C9-C10-C11-O12 32°; C10-C11-O12-H32 58°; C9-C10-C13-N14 -64°; C13-N14-O15-H33 -179°; hydrogen bond O12-H···O15 1.82 Å	0.176

**C#C[C@@]1(C(C)=O)CCC[C@](CO)(/C(=N/O)SC)CC1**

conformer	shape	ΔE (eV)
1	C2-C3-C4-C5 31°; C9-C10-C11-O12 -50°; C10-C11-O12-H32 -65°; C9-C10-C13-N14 106°; C13-N14-O15-H33 -176°; hydrogen bond O12-H···N14 2.07 Å	0.000
2	C2-C3-C4-C5 -45°; C9-C10-C11-O12 -58°; C10-C11-O12-H32 -169°; C9-C10-C13-N14 -4°; C13-N14-O15-H33 -177°	0.038
3	C2-C3-C4-C5 -67°; C9-C10-C11-O12 178°; C10-C11-O12-H32 69°; C9-C10-C13-N14 117°; C13-N14-O15-H33 -179°; hydrogen bond O12-H···N14 2.15 Å	0.044
4	C2-C3-C4-C5 76°; C9-C10-C11-O12 -55°; C10-C11-O12-H32 -69°; C9-C10-C13-N14 130°; C13-N14-O15-H33 179°; hydrogen bond O12-H···N14 2.19 Å	0.053
5	C2-C3-C4-C5 27°; C9-C10-C11-O12 176°; C10-C11-O12-H32 39°; C9-C10-C13-N14 -174°; C13-N14-O15-H33 -8°; hydrogen bond O12-H···N14 2.05 Å	0.078

**C#C[C@@]1(C(C)=O)CCC[C@](CO)(/C(=N\O)SC)CC1**

conformer	shape	ΔE (eV)
1	C2-C3-C4-C5 -28°; C9-C10-C11-O12 -51°; C10-C11-O12-H32 -33°; C9-C10-C13-N14 44°; C13-N14-O15-H33 180°; hydrogen bond O12-H···O15 1.91 Å	0.000
2	C2-C3-C4-C5 -29°; C9-C10-C11-O12 56°; C10-C11-O12-H32 77°; C9-C10-C13-N14 49°; C13-N14-O15-H33 180°	0.042
3	C2-C3-C4-C5 29°; C9-C10-C11-O12 -163°; C10-C11-O12-H32 77°; C9-C10-C13-N14 71°; C13-N14-O15-H33 -178°	0.045
4	C2-C3-C4-C5 -30°; C9-C10-C11-O12 171°; C10-C11-O12-H32 162°; C9-C10-C13-N14 60°; C13-N14-O15-H33 -179°	0.113
5	C2-C3-C4-C5 56°; C9-C10-C11-O12 172°; C10-C11-O12-H32 31°; C9-C10-C13-N14 -167°; C13-N14-O15-H33 180°; hydrogen bond O12-H···O15 1.92 Å	0.130

**COc1ccc(C/C(CC(C)=O)=N\O)cc1**

conformer	shape	ΔE (eV)
1	C1-O2-C3-C4 178°; C5-C6-C7-C8 -75°; C6-C7-C8-C9 -84°; C7-C8-C9-C10 67°; C8-C9-C10-C11 57°	0.000
2	C1-O2-C3-C4 0°; C5-C6-C7-C8 103°; C6-C7-C8-C9 -24°; C7-C8-C9-C10 -60°; C8-C9-C10-C11 161°	0.002
3	C1-O2-C3-C4 -178°; C5-C6-C7-C8 -101°; C6-C7-C8-C9 25°; C7-C8-C9-C10 61°; C8-C9-C10-C11 -162°	0.009
4	C1-O2-C3-C4 179°; C5-C6-C7-C8 73°; C6-C7-C8-C9 73°; C7-C8-C9-C10 71°; C8-C9-C10-C11 88°	0.025
5	C1-O2-C3-C4 -1°; C5-C6-C7-C8 73°; C6-C7-C8-C9 73°; C7-C8-C9-C10 71°; C8-C9-C10-C11 88°	0.031

**CC(C)(C)[C@@H]1CO[C@@H](S(C)(=O)=O)C1**

conformer	shape	ΔE (eV)
1	C1-C2-C5-C6 -58°; O7-C8-S9-C10 -53°	0.000
2	C1-C2-C5-C6 179°; O7-C8-S9-C10 -54°	0.004
3	C1-C2-C5-C6 -61°; O7-C8-S9-C10 56°	0.155
4	C1-C2-C5-C6 -57°; O7-C8-S9-C10 -168°	0.191